Calculated heats of reaction (isolated molecules, 298.15 K, ±0.8 kcal/mol):

reaction                                                                                             ΔH (kcal/mol)  Gibbs energy of reaction (kcal/mol)  log10 K
Cc1ccnc(S(C)(=O)=O)c1 + ClCl (chlorine) = Cc1cc(S(C)(=O)=O)ncc1Cl + Cl (hydrogen chloride)           -28.8          -27.8                                20.3
Cc1ccnc(S(C)(=O)=O)c1 + O[N+](=O)[O-] (nitric acid) = Cc1ccnc(S(C)(=O)=O)c1[N+](=O)[O-] + O (water)  -19.2          -17.2                                12.6